## Geometry and vibrations, calculated (isolated molecules, Å, at the energy minimum)

### CO[C@@]1(F)C[C@H](C)[C@@H](Cl)[C@](Br)(C#N)N1C(=O)CC=O, C11H13BrClFN2O3

32
CO[C@@]1(F)C[C@H](C)[C@@H](Cl)[C@](Br)(C#N)N1C(=O)CC=O C11H13BrClFN2O3
C 2.514 0.601 -1.003
O 1.550 0.024 -0.119
C 0.335 0.667 -0.016
F 0.557 1.972 0.394
C -0.447 0.796 -1.305
C -1.125 -0.486 -1.751
C -1.887 -0.253 -3.046
C -2.033 -0.872 -0.599
Cl -3.071 -2.258 -0.980
C -1.241 -1.136 0.702
Br -0.188 -2.806 0.491
C -2.225 -1.371 1.765
N -3.118 -1.506 2.487
N -0.389 -0.013 1.048
C 0.229 -0.128 2.323
O -0.070 -1.045 3.047
C 1.258 0.885 2.770
C 2.654 0.486 2.331
O 3.493 1.282 1.995
H 2.266 0.385 -2.041
H 2.597 1.673 -0.841
H 3.457 0.129 -0.750
H -1.200 1.569 -1.145
H 0.234 1.169 -2.067
H -0.386 -1.277 -1.891
H -2.669 0.495 -2.905
H -2.351 -1.168 -3.402
H -1.206 0.111 -3.815
H -2.713 -0.046 -0.380
H 1.245 0.810 3.858
H 1.057 1.904 2.468
H 2.872 -0.593 2.382

Vibrational wavenumbers, cm⁻¹: 20, 51, 59, 84, 89, 112, 117, 124, 132, 144, 162, 177, 206, 214, 223, 251, 266, 290, 311, 332, 335, 364, 368, 392, 426, 448, 468, 487, 511, 545, 585, 614, 640, 696, 716, 759, 817, 843, 873, 926, 937, 978, 990, 1007, 1024, 1061, 1068, 1106, 1126, 1135, 1172, 1174, 1177, 1183, 1216, 1229, 1256, 1281, 1286, 1300, 1312, 1329, 1356, 1394, 1419, 1422, 1422, 1469, 1480, 1490, 1502, 1507, 1511, 1516, 1759, 1789, 2289, 2958, 3039, 3051, 3057, 3062, 3073, 3074, 3112, 3123, 3139, 3147, 3174, 3201
Zero-point energy: 148.8 kcal/mol
Entropy at 298.15 K (vibrations below 60 cm^-1 counted as 60): 604.8 J/(mol K)
Rotational constants (GHz): 0.436, 0.255, 0.213

### O=CBCc1ccc(F)cc1, C8H8BFO

19
O=CBCc1ccc(F)cc1 C8H8BFO
O 1.944 -1.156 -3.292
C 1.552 -1.112 -2.135
B 0.029 -0.750 -1.945
C -0.408 0.718 -1.657
C -0.376 0.530 -0.150
C 0.796 0.767 0.575
C 0.850 0.551 1.946
C -0.283 0.077 2.583
F -0.241 -0.135 3.906
C -1.457 -0.190 1.901
C -1.491 0.032 0.530
H 2.268 -1.316 -1.314
H -0.774 -1.627 -1.994
H -1.410 0.975 -1.990
H 0.300 1.483 -1.962
H 1.673 1.141 0.062
H 1.745 0.746 2.518
H -2.316 -0.563 2.438
H -2.399 -0.173 -0.020

Vibrational wavenumbers, cm⁻¹: 34, 43, 66, 126, 154, 247, 291, 352, 362, 421, 428, 461, 525, 644, 718, 728, 774, 791, 832, 847, 849, 866, 958, 978, 1008, 1012, 1034, 1086, 1123, 1170, 1179, 1191, 1235, 1270, 1319, 1336, 1409, 1447, 1486, 1544, 1638, 1652, 1692, 2640, 2880, 3084, 3149, 3180, 3186, 3217, 3218
Zero-point energy: 88.5 kcal/mol
Entropy at 298.15 K (vibrations below 60 cm^-1 counted as 60): 426.0 J/(mol K)
Rotational constants (GHz): 2.625, 0.558, 0.511

### COc1ccc([C@@H]2C[N@]2Cl)cc1, C9H10ClNO

22
COc1ccc([C@@H]2C[N@]2Cl)cc1 C9H10ClNO
C 2.844 1.815 1.899
O 2.741 1.354 0.565
C 1.548 0.827 0.189
C 1.474 0.376 -1.132
C 0.301 -0.174 -1.608
C -0.825 -0.299 -0.785
C -2.054 -0.907 -1.345
C -3.098 -1.527 -0.506
N -2.268 -2.394 -1.365
Cl -1.084 -3.276 -0.438
C -0.739 0.158 0.521
C 0.437 0.720 1.018
H 2.681 1.004 2.609
H 2.132 2.619 2.094
H 3.855 2.193 2.006
H 2.348 0.468 -1.760
H 0.253 -0.527 -2.630
H -2.365 -0.503 -2.300
H -4.136 -1.486 -0.803
H -2.913 -1.595 0.556
H -1.596 0.087 1.176
H 0.466 1.066 2.040

Vibrational wavenumbers, cm⁻¹: 23, 53, 98, 156, 165, 257, 272, 314, 342, 370, 422, 478, 496, 517, 578, 608, 644, 692, 747, 797, 824, 831, 848, 925, 951, 978, 999, 1032, 1080, 1087, 1118, 1135, 1164, 1183, 1196, 1205, 1214, 1266, 1290, 1337, 1350, 1407, 1454, 1480, 1498, 1507, 1518, 1562, 1628, 1667, 3023, 3092, 3138, 3152, 3161, 3182, 3192, 3209, 3223, 3234
Zero-point energy: 109.2 kcal/mol
Entropy at 298.15 K (vibrations below 60 cm^-1 counted as 60): 434.8 J/(mol K)
Rotational constants (GHz): 1.939, 0.411, 0.406

### N[C@@H]1[C@@H](B(O)O)CCCC[C@@]1(CCO)NC(=O)Nc1ccccc1, C16H26BN3O4

50
N[C@@H]1[C@@H](B(O)O)CCCC[C@@]1(CCO)NC(=O)Nc1ccccc1 C16H26BN3O4
N -0.380 -1.817 -1.708
C -0.631 -1.080 -0.460
C -1.604 -1.900 0.410
B -1.108 -3.415 0.603
O -1.591 -4.102 1.683
O -0.267 -4.050 -0.244
C -1.940 -1.296 1.786
C -2.905 -0.116 1.769
C -2.280 1.243 1.428
C -0.989 1.212 0.609
C -0.989 0.422 -0.712
C -2.314 0.585 -1.460
C -2.632 2.013 -1.888
O -3.963 2.125 -2.368
N 0.039 0.993 -1.631
C 1.407 0.726 -1.482
O 2.045 0.177 -2.366
N 1.937 1.173 -0.309
C 3.242 0.995 0.181
C 3.554 1.643 1.379
C 4.814 1.511 1.943
C 5.779 0.728 1.319
C 5.464 0.083 0.130
C 4.205 0.209 -0.450
H -1.213 -1.861 -2.282
H 0.365 -1.396 -2.250
H 0.331 -1.057 0.065
H -2.553 -1.977 -0.144
H -1.263 -5.004 1.678
H -0.071 -3.436 -0.982
H -2.392 -2.089 2.378
H -1.016 -1.031 2.309
H -3.712 -0.350 1.071
H -3.381 -0.033 2.747
H -2.033 1.758 2.358
H -3.023 1.868 0.932
H -0.194 0.815 1.244
H -0.725 2.247 0.376
H -2.303 -0.047 -2.356
H -3.133 0.230 -0.839
H -2.572 2.690 -1.039
H -1.919 2.368 -2.634
H -4.028 1.653 -3.200
H -0.179 0.742 -2.586
H 1.338 1.757 0.246
H 2.803 2.254 1.868
H 5.039 2.021 2.868
H 6.762 0.625 1.754
H 6.206 -0.528 -0.365
H 3.971 -0.282 -1.379

Vibrational wavenumbers, cm⁻¹: 17, 22, 37, 44, 60, 69, 86, 99, 114, 142, 145, 171, 212, 214, 217, 246, 252, 268, 278, 299, 308, 317, 348, 363, 376, 394, 399, 412, 442, 455, 487, 507, 514, 523, 536, 553, 566, 601, 624, 633, 676, 678, 703, 755, 764, 766, 778, 800, 815, 841, 844, 847, 876, 896, 918, 934, 954, 959, 970, 984, 992, 1004, 1016, 1026, 1033, 1044, 1046, 1054, 1060, 1073, 1085, 1102, 1112, 1122, 1130, 1138, 1154, 1159, 1173, 1199, 1200, 1212, 1223, 1253, 1268, 1270, 1280, 1298, 1310, 1324, 1333, 1347, 1350, 1361, 1369, 1386, 1388, 1395, 1400, 1402, 1410, 1413, 1428, 1441, 1465, 1483, 1492, 1496, 1499, 1519, 1525, 1526, 1536, 1582, 1647, 1653, 1657, 1747, 2955, 3006, 3010, 3016, 3022, 3033, 3041, 3050, 3062, 3070, 3088, 3109, 3116, 3132, 3163, 3187, 3196, 3211, 3254, 3437, 3483, 3547, 3576, 3648, 3844, 3850
Zero-point energy: 269.9 kcal/mol
Entropy at 298.15 K (vibrations below 60 cm^-1 counted as 60): 666.9 J/(mol K)
Rotational constants (GHz): 0.286, 0.155, 0.130

### N[C@@H]1[C@H](B(O)O)CCCC[C@]1(CCO)NC(=O)Nc1ccccc1, C16H26BN3O4

50
N[C@@H]1[C@H](B(O)O)CCCC[C@]1(CCO)NC(=O)Nc1ccccc1 C16H26BN3O4
N -1.264 2.173 0.106
C -0.465 1.581 -0.974
C -0.880 1.986 -2.400
B -0.562 3.510 -2.677
O -0.918 4.024 -3.892
O 0.060 4.253 -1.706
C -2.325 1.676 -2.817
C -2.740 0.211 -2.737
C -2.887 -0.291 -1.304
C -1.620 -0.741 -0.569
C -0.299 0.065 -0.701
C 0.596 -0.583 -1.768
C 1.957 0.062 -1.966
O 2.745 -0.674 -2.893
N 0.403 0.054 0.598
C 0.715 -1.108 1.259
O 0.721 -2.213 0.744
N 1.064 -0.880 2.577
C 1.476 -1.812 3.539
C 1.900 -1.303 4.770
C 2.306 -2.156 5.786
C 2.296 -3.533 5.590
C 1.874 -4.035 4.366
C 1.463 -3.193 3.337
H -2.248 1.978 -0.021
H -1.151 3.178 0.093
H 0.538 1.987 -0.826
H -0.234 1.441 -3.099
H -0.693 4.944 -4.035
H 0.250 5.161 -1.946
H -2.455 2.034 -3.838
H -3.021 2.262 -2.206
H -3.706 0.110 -3.237
H -2.039 -0.413 -3.296
H -3.566 -1.146 -1.293
H -3.402 0.485 -0.730
H -1.391 -1.765 -0.864
H -1.869 -0.794 0.492
H 0.752 -1.618 -1.466
H 0.066 -0.603 -2.720
H 2.470 0.156 -1.006
H 1.875 1.060 -2.395
H 2.860 -1.558 -2.536
H 0.062 0.813 1.174
H 1.132 0.082 2.860
H 1.910 -0.232 4.930
H 2.630 -1.741 6.730
H 2.613 -4.200 6.378
H 1.861 -5.103 4.198
H 1.141 -3.590 2.390

Vibrational wavenumbers, cm⁻¹: 16, 22, 28, 44, 52, 57, 63, 79, 114, 123, 141, 150, 182, 200, 209, 232, 241, 248, 285, 301, 312, 315, 327, 337, 358, 373, 388, 412, 417, 432, 441, 450, 463, 504, 511, 514, 550, 597, 612, 625, 648, 651, 697, 703, 746, 763, 773, 785, 801, 808, 833, 842, 855, 869, 885, 914, 920, 932, 953, 963, 980, 981, 1003, 1014, 1017, 1033, 1042, 1047, 1054, 1065, 1081, 1097, 1110, 1114, 1116, 1132, 1144, 1169, 1172, 1198, 1200, 1204, 1237, 1252, 1259, 1268, 1281, 1293, 1315, 1330, 1338, 1341, 1354, 1356, 1358, 1374, 1384, 1395, 1398, 1402, 1407, 1419, 1431, 1448, 1470, 1487, 1495, 1498, 1500, 1513, 1521, 1527, 1536, 1568, 1644, 1654, 1655, 1755, 2998, 3012, 3015, 3029, 3035, 3045, 3053, 3061, 3065, 3073, 3083, 3090, 3093, 3117, 3162, 3184, 3194, 3210, 3258, 3512, 3521, 3596, 3635, 3834, 3861, 3872
Zero-point energy: 268.9 kcal/mol
Entropy at 298.15 K (vibrations below 60 cm^-1 counted as 60): 685.2 J/(mol K)
Rotational constants (GHz): 0.465, 0.104, 0.103

### C=C[C@@H](NC(C)=O)OC/C=C\N(C)C, C10H18N2O2

32
C=C[C@@H](NC(C)=O)OC/C=C\N(C)C C10H18N2O2
C 2.407 3.436 -0.782
C 1.504 2.610 -1.302
C 1.038 1.341 -0.653
N 1.215 0.234 -1.575
C 0.239 -0.664 -1.875
C 0.656 -1.789 -2.791
O -0.894 -0.590 -1.428
O 1.756 1.137 0.532
C 1.128 0.201 1.421
C -0.137 0.775 1.972
C -1.390 0.279 1.992
N -1.883 -0.981 1.749
C -3.183 -1.059 1.114
C -1.020 -2.108 1.492
H 2.696 4.336 -1.305
H 2.861 3.227 0.175
H 1.044 2.822 -2.260
H -0.036 1.384 -0.452
H 2.134 0.098 -1.958
H -0.119 -1.932 -3.539
H 0.727 -2.702 -2.202
H 1.611 -1.610 -3.281
H 1.877 0.038 2.196
H 0.969 -0.739 0.897
H -0.033 1.784 2.352
H -2.174 0.957 2.313
H -3.109 -0.969 0.026
H -3.817 -0.258 1.490
H -3.649 -2.013 1.359
H -0.668 -2.151 0.457
H -0.168 -2.072 2.168
H -1.582 -3.020 1.697

Vibrational wavenumbers, cm⁻¹: 28, 42, 50, 60, 73, 86, 112, 135, 160, 184, 219, 224, 251, 276, 295, 333, 337, 393, 413, 449, 477, 530, 558, 586, 625, 643, 677, 704, 766, 832, 918, 960, 961, 975, 989, 1005, 1018, 1035, 1058, 1064, 1070, 1093, 1110, 1122, 1135, 1160, 1177, 1261, 1269, 1299, 1310, 1318, 1366, 1375, 1400, 1407, 1422, 1444, 1448, 1457, 1478, 1486, 1487, 1495, 1496, 1510, 1526, 1542, 1546, 1697, 1706, 1740, 3008, 3013, 3055, 3056, 3062, 3076, 3082, 3115, 3119, 3124, 3133, 3136, 3156, 3158, 3168, 3172, 3258, 3635
Zero-point energy: 173.5 kcal/mol
Entropy at 298.15 K (vibrations below 60 cm^-1 counted as 60): 544.2 J/(mol K)
Rotational constants (GHz): 0.862, 0.494, 0.371